Calculated tautomers (isolated molecules, 298.15 K, ±0.4 kcal/mol)

tautomer A: tautomer B | ΔH (A to B) (kcal/mol) | ΔG (A to B) (kcal/mol) | B at equilibrium (%)
C=COC(O)=C[SiH3]: C=COC(=O)C[SiH3] | -23.4 | -23.5 | >99
C#CC1=NC=CC(=CCO)N1: C#Cc1nccc(CCO)n1 | -16.2 | -15.9 | >99
CC1=NC=CCC1=N: Cc1ncccc1N | -27.4 | -26.7 | >99
C=C1NC=CC=C1N: Cc1ncccc1N | -21.9 | -22.0 | >99
C=C1NC=CCC1=N: Cc1ncccc1N | -31.6 | -30.9 | >99
N#CC(N)=C(O)OCC(F)(F)F: N#CC(N)C(=O)OCC(F)(F)F | -17.3 | -17.5 | >99
N#CC(=N)C(O)OCC(F)(F)F: N#CC(N)C(=O)OCC(F)(F)F | -18.4 | -18.8 | >99
CC(=O)CCF: CC(O)=CCF | 9.6 | 10.5 | <1
C=C(O)CCF: CC(O)=CCF | -2.0 | -2.4 | 98
C=C(O)OCCC(C)C: CC(=O)OCCC(C)C | -25.5 | -26.2 | >99